Computed tautomers (gas phase, 298.15 K, machine-learned potential, ±1.9 kJ/mol):

tautomer A: tautomer B; ΔH (A to B) (kJ/mol); ΔG (A to B) (kJ/mol)
NC(C(=O)OCBr)C1CC1: NC(=C1CC1)C(O)OCBr; 112; 112
NC(C(=O)OCBr)C1CC1: N=C(C1CC1)C(O)OCBr; 53; 55
NC(C(=O)OCBr)C1CC1: NC(=C(O)OCBr)C1CC1; 84; 85
CC=CC(C=O)c1ccc(N)cc1: CC=CC(=CO)c1ccc(N)cc1; 10; 12
CN(C)C(CC=O)Cc1ccncc1: CN(C)C(C=CO)Cc1ccncc1; 15; 20
Clc1cc(C2CC2)[nH]n1: Clc1cc(C2CC2)n[nH]1; 3; 3